Computed conformers (gas phase, atoms numbered as in the SMILES, hydrogens last, machine-learned potential, ±0.004 eV):

**CC(=O)CC(=O)OC(=O)CC(=O)O**

conformer: shape, energy above the lowest (eV)
1: C1-C2-C4-C5 79°; C2-C4-C5-O6 102°; C4-C5-O7-C8 164°; C5-O7-C8-O9 161°; O7-C8-C10-C11 -49°, 0.000
2: C1-C2-C4-C5 170°; C2-C4-C5-O6 131°; C4-C5-O7-C8 -19°; C5-O7-C8-O9 -24°; O7-C8-C10-C11 170°, 0.002
3: C1-C2-C4-C5 -176°; C2-C4-C5-O6 -100°; C4-C5-O7-C8 -162°; C5-O7-C8-O9 -170°; O7-C8-C10-C11 -85°, 0.020
4: C1-C2-C4-C5 -98°; C2-C4-C5-O6 -127°; C4-C5-O7-C8 157°; C5-O7-C8-O9 161°; O7-C8-C10-C11 -49°, 0.027
5: C1-C2-C4-C5 34°; C2-C4-C5-O6 -112°; C4-C5-O7-C8 161°; C5-O7-C8-O9 154°; O7-C8-C10-C11 -44°, 0.031

**CC(=O)CC(=O)OC(=O)CC1CCC1**

1: C1-C2-C4-C5 -163°; C2-C4-C5-O6 -131°; C4-C5-O7-C8 18°; C5-O7-C8-O9 19°; O7-C8-C10-C11 -60°, 0.000
2: C1-C2-C4-C5 -165°; C2-C4-C5-O6 -131°; C4-C5-O7-C8 16°; C5-O7-C8-O9 22°; O7-C8-C10-C11 -170°, 0.007
3: C1-C2-C4-C5 -177°; C2-C4-C5-O6 -101°; C4-C5-O7-C8 -160°; C5-O7-C8-O9 -146°; O7-C8-C10-C11 150°, 0.009
4: C1-C2-C4-C5 163°; C2-C4-C5-O6 133°; C4-C5-O7-C8 -18°; C5-O7-C8-O9 -25°; O7-C8-C10-C11 180°, 0.026
5: C1-C2-C4-C5 -162°; C2-C4-C5-O6 -133°; C4-C5-O7-C8 21°; C5-O7-C8-O9 16°; O7-C8-C10-C11 -89°, 0.039

**CC(=O)CC(=O)OC(=O)CCl**

1: C1-C2-C4-C5 -171°; C2-C4-C5-O6 -129°; C4-C5-O7-C8 17°; C5-O7-C8-O9 27°; O7-C8-C10-Cl11 -171°, 0.000
2: C1-C2-C4-C5 -164°; C2-C4-C5-O6 124°; C4-C5-O7-C8 -20°; C5-O7-C8-O9 -29°; O7-C8-C10-Cl11 171°, 0.005
3: C1-C2-C4-C5 -177°; C2-C4-C5-O6 -99°; C4-C5-O7-C8 -161°; C5-O7-C8-O9 -143°; O7-C8-C10-Cl11 157°, 0.044
4: C1-C2-C4-C5 69°; C2-C4-C5-O6 1°; C4-C5-O7-C8 163°; C5-O7-C8-O9 140°; O7-C8-C10-Cl11 -37°, 0.062
5: C1-C2-C4-C5 66°; C2-C4-C5-O6 2°; C4-C5-O7-C8 -163°; C5-O7-C8-O9 -139°; O7-C8-C10-Cl11 37°, 0.071

18
CC(=O)CC(=O)OC(=O)CCl conformer 1, 0.000 eV
C 1.7325 -1.0147 -1.6241
C 0.4322 -0.9132 -0.8826
O 0.1870 -1.5700 0.1041
C -0.5653 0.0818 -1.4509
C -1.7760 0.3315 -0.5910
O -2.8974 0.2765 -0.9870
O -1.5866 0.5980 0.7567
C -0.3743 0.9699 1.2683
O 0.4762 1.5418 0.6579
C -0.3337 0.5386 2.7096
Cl 1.0648 1.1861 3.5584
H 2.3127 -0.1149 -1.4123
H 1.5676 -1.0535 -2.7000
H 2.2831 -1.8880 -1.2901
H -0.0539 1.0228 -1.6469
H -0.9381 -0.3020 -2.4004
H -1.2423 0.8578 3.2109
H -0.2885 -0.5485 2.7194

18
CC(=O)CC(=O)OC(=O)CCl conformer 2, 0.005 eV
C 0.0552 2.2199 1.6209
C 0.0808 1.2193 0.5010
O -0.8374 1.0878 -0.2759
C 1.3436 0.3743 0.4225
C 1.5491 -0.3506 -0.8815
O 2.5256 -0.2320 -1.5548
O 0.5266 -1.1432 -1.3656
C -0.4731 -1.6259 -0.5594
O -0.3509 -1.8613 0.6021
C -1.6912 -1.8290 -1.4186
Cl -2.9746 -2.6798 -0.5672
H -0.9174 2.6986 1.6646
H 0.2760 1.7265 2.5672
H 0.8296 2.9696 1.4567
H 1.3010 -0.3453 1.2405
H 2.2184 1.0043 0.5689
H -2.0462 -0.8448 -1.7139
H -1.4152 -2.3883 -2.3076

18
CC(=O)CC(=O)OC(=O)CCl conformer 3, 0.044 eV
C 2.5946 -0.2186 1.6610
C 1.2352 -0.0573 1.0452
O 0.6099 0.9768 1.0911
C 0.6667 -1.2846 0.3424
C -0.6567 -0.9325 -0.2676
O -1.7288 -1.1725 0.2063
O -0.4720 -0.2825 -1.4488
C -1.5015 0.4930 -2.0015
O -1.6422 0.4900 -3.1771
C -2.2403 1.3404 -0.9917
Cl -3.0170 2.7192 -1.7703
H 2.8490 0.6692 2.2303
H 2.6197 -1.0983 2.3033
H 3.3311 -0.3717 0.8714
H 1.3701 -1.6226 -0.4182
H 0.5278 -2.0817 1.0707
H -3.0012 0.7361 -0.5097
H -1.5444 1.6975 -0.2368

18
CC(=O)CC(=O)OC(=O)CCl conformer 4, 0.062 eV
C 2.2959 0.8674 -1.0686
C 1.2009 1.8569 -0.7891
O 1.4060 3.0345 -0.6132
C -0.2225 1.3205 -0.7621
C -0.4758 0.4277 0.4166
O 0.2977 0.1452 1.2851
O -1.7739 -0.0098 0.4049
C -2.1202 -1.1093 1.1704
O -3.1575 -1.1180 1.7513
C -1.1784 -2.2929 1.1541
Cl -0.4400 -2.5650 -0.4378
H 2.1154 0.3777 -2.0264
H 2.2945 0.0956 -0.3002
H 3.2535 1.3766 -1.0869
H -0.4364 0.7393 -1.6613
H -0.9222 2.1538 -0.7236
H -0.3794 -2.1303 1.8698
H -1.7574 -3.1698 1.4170

**CC(=O)CC(=O)OC(=O)CF**

1: C1-C2-C4-C5 -176°; C2-C4-C5-O6 125°; C4-C5-O7-C8 -18°; C5-O7-C8-O9 -29°; O7-C8-C10-F11 171°, 0.000
2: C1-C2-C4-C5 -177°; C2-C4-C5-O6 -99°; C4-C5-O7-C8 -159°; C5-O7-C8-O9 -155°; O7-C8-C10-F11 158°, 0.045
3: C1-C2-C4-C5 -70°; C2-C4-C5-O6 3°; C4-C5-O7-C8 -165°; C5-O7-C8-O9 -132°; O7-C8-C10-F11 17°, 0.064
4: C1-C2-C4-C5 -62°; C2-C4-C5-O6 -9°; C4-C5-O7-C8 165°; C5-O7-C8-O9 131°; O7-C8-C10-F11 -16°, 0.071
5: C1-C2-C4-C5 -179°; C2-C4-C5-O6 -95°; C4-C5-O7-C8 170°; C5-O7-C8-O9 132°; O7-C8-C10-F11 -20°, 0.091

18
CC(=O)CC(=O)OC(=O)CF conformer 1, 0.000 eV
C 1.2638 2.0515 1.1782
C 0.9696 0.7191 0.5509
O 1.2919 0.4463 -0.5830
C 0.2289 -0.2651 1.4422
C 0.0231 -1.6330 0.8475
O 0.3639 -2.6442 1.3770
O -0.5430 -1.7274 -0.4111
C -1.2400 -0.7000 -0.9865
O -1.8490 0.1359 -0.3938
C -1.1233 -0.8382 -2.4800
F -1.9547 0.0467 -3.1032
H 0.3263 2.5390 1.4473
H 1.8159 2.6718 0.4800
H 1.8370 1.9177 2.0953
H 0.7904 -0.4101 2.3639
H -0.7345 0.1742 1.6991
H -0.0881 -0.6290 -2.7504
H -1.3781 -1.8553 -2.7734

18
CC(=O)CC(=O)OC(=O)CF conformer 2, 0.045 eV
C -1.1731 -2.4737 -1.4509
C -0.4183 -1.3898 -0.7377
O 0.6330 -0.9455 -1.1367
C -1.0474 -0.8653 0.5487
C -0.1972 0.2468 1.0851
O 0.6102 0.1478 1.9625
O -0.4671 1.4033 0.4174
C 0.4469 2.4599 0.3959
O 0.0360 3.5562 0.2131
C 1.9094 2.0773 0.4951
F 2.6562 3.0983 -0.0253
H -0.6277 -2.7791 -2.3376
H -2.1625 -2.1103 -1.7292
H -1.3156 -3.3265 -0.7873
H -2.0576 -0.5151 0.3395
H -1.0978 -1.6701 1.2802
H 2.1796 1.9227 1.5359
H 2.0928 1.1632 -0.0689

18
CC(=O)CC(=O)OC(=O)CF conformer 3, 0.064 eV
C -2.0120 -1.7110 0.6685
C -2.3222 -0.3231 0.1864
O -3.3409 0.2615 0.4701
C -1.2945 0.3399 -0.7189
C -0.0385 0.7073 0.0146
O 0.2235 0.4804 1.1602
O 0.8052 1.4045 -0.8085
C 2.1177 1.5436 -0.3863
O 2.6550 2.6023 -0.4103
C 2.8291 0.2646 -0.0004
F 2.1750 -0.8452 -0.4834
H -1.8787 -2.3765 -0.1851
H -2.8211 -2.0707 1.2954
H -1.0775 -1.7009 1.2276
H -1.0073 -0.3258 -1.5354
H -1.7220 1.2423 -1.1518
H 3.8283 0.3019 -0.4268
H 2.8807 0.2049 1.0843

18
CC(=O)CC(=O)OC(=O)CF conformer 4, 0.071 eV
C 1.9192 -2.2275 -0.0500
C 1.1575 -1.5982 -1.1821
O 0.8034 -2.2156 -2.1584
C 0.8683 -0.1081 -1.0797
C 0.0104 0.2496 0.0976
O -0.5606 -0.5049 0.8308
O -0.0350 1.6083 0.2611
C -1.0340 2.1050 1.0853
O -0.7796 2.8868 1.9424
C -2.4433 1.6635 0.7550
F -2.5239 1.1383 -0.5118
H 2.8410 -1.6752 0.1349
H 2.1461 -3.2605 -0.2916
H 1.3188 -2.1803 0.8573
H 0.3501 0.2169 -1.9812
H 1.7999 0.4558 -1.0072
H -2.7512 0.9095 1.4759
H -3.0872 2.5367 0.8218

**CC(=O)CC(=O)OC(=O)COC(C)=O**

1: C1-C2-C4-C5 -80°; C2-C4-C5-O6 64°; C4-C5-O7-C8 171°; C5-O7-C8-O9 121°; O7-C8-C10-O11 -21°, 0.000
2: C1-C2-C4-C5 -164°; C2-C4-C5-O6 -126°; C4-C5-O7-C8 14°; C5-O7-C8-O9 11°; O7-C8-C10-O11 -19°, 0.013
3: C1-C2-C4-C5 -171°; C2-C4-C5-O6 -98°; C4-C5-O7-C8 -161°; C5-O7-C8-O9 -144°; O7-C8-C10-O11 157°, 0.016
4: C1-C2-C4-C5 -55°; C2-C4-C5-O6 -26°; C4-C5-O7-C8 -71°; C5-O7-C8-O9 -7°; O7-C8-C10-O11 -167°, 0.035
5: C1-C2-C4-C5 82°; C2-C4-C5-O6 -13°; C4-C5-O7-C8 -160°; C5-O7-C8-O9 -139°; O7-C8-C10-O11 24°, 0.040

**CC(=O)CC(=O)OC(=O)C[Si](C)(C)C**

1: C1-C2-C4-C5 -161°; C2-C4-C5-O6 -128°; C4-C5-O7-C8 16°; C5-O7-C8-O9 15°; O7-C8-C10-Si11 -85°, 0.000
2: C1-C2-C4-C5 -57°; C2-C4-C5-O6 -12°; C4-C5-O7-C8 160°; C5-O7-C8-O9 -47°; O7-C8-C10-Si11 -87°, 0.059
3: C1-C2-C4-C5 78°; C2-C4-C5-O6 -27°; C4-C5-O7-C8 43°; C5-O7-C8-O9 10°; O7-C8-C10-Si11 -89°, 0.073